Calculated tautomeric equilibria (gas phase, 298.15 K, ±0.5 kcal/mol):

tautomer A: tautomer B | ΔH (A to B) (kcal/mol) | ΔG (A to B) (kcal/mol)
C=CCOC(O)=NCC=O: C=CCOC(=O)NCC=O | -19.8 | -20.1
C=CCOC(=O)NC=CO: C=CCOC(=O)NCC=O | -4.4 | -5.4
C=CCOC(O)=NC=CO: C=CCOC(=O)NCC=O | -21.1 | -21.4
C=CCOC(O)=NCCC: C=CCOC(=O)NCCC | -19.3 | -19.6
C=CCOC(O)=NCCl: C=CCOC(=O)NCCl | -19.1 | -19.4
C=CCOC(O)=NCF: C=CCOC(=O)NCF | -19.3 | -19.7